## Electron affinities of radicals (calculated, gas phase, 298.15 K, ±2 kJ/mol)

radical	anion	electron affinity (kJ/mol)
[NH]N1CC(CO)CC1=O	[NH-]N1CC(CO)CC1=O	107
NN1CC(C[O])CC1=O	NN1CC(C[O-])CC1=O	228
NN1CC(CO)[CH]C1=O	NN1CC(CO)[CH-]C1=O	198
C[C](CN)S(C)(=O)=O	C[C-](CN)S(C)(=O)=O	184
CC(C[NH])S(C)(=O)=O	CC(C[NH-])S(C)(=O)=O	147
[CH2]S(=O)(=O)C(C)CN	[CH2-]S(=O)(=O)C(C)CN	226
CS(=O)(=O)[C](C=O)CB(O)O	CS(=O)(=O)[C-](C=O)CB(O)O	331
CS(=O)(=O)C(C=O)CB([O])O	CS(=O)(=O)C(C=O)CB([O-])O	382
[CH2]S(=O)(=O)C=CC=CC(C)(C)C	[CH2-]S(=O)(=O)C=CC=CC(C)(C)C	224
[O]CCc1cccc(O)c1	[O-]CCc1cccc(O)c1	215
[O]c1cccc(CCO)c1	[O-]c1cccc(CCO)c1	241
CP(C)(=O)C1CCC[C](C=O)C1	CP(C)(=O)C1CCC[C-](C=O)C1	187